**Electron affinities of radicals, computed (isolated molecules, 298.15 K, machine-learned potential, ±0.5 kcal/mol)**

| radical | anion | electron affinity (kcal/mol) |
| --- | --- | --- |
| CC(=O)[C]1C=CCC=C1 | CC(=O)[C-]1C=CCC=C1 | 36.5 |
| [CH2]C(=O)C1C=CCC=C1 | [CH2-]C(=O)C1C=CCC=C1 | 45.1 |
| [C]#CC1C=CCC=C1 | [C-]#CC1C=CCC=C1 | 68.9 |